Calculated binding of pairs of molecules (gas phase, best geometry found, against the relaxed molecules far apart, from a machine-learned potential, ±0.4 kJ/mol)

pair	energy gained on contact (kJ/mol)
NCCl with ethylene oxide, C1CO1	26.3